One bond to hydrogen stretched or pressed: calculated positions (pm) and forces (nN, ±0.014); atoms in the order of the SMILES, hydrogens last

molecule	bond	relaxed length (pm)	length (pm)	force on H, away from its neighbour (nN)	energy above the relaxed shape (zJ)
COc1ccc(COC(=N)C[C@H]2CO2)cc1	C15–H30	108.4	140.8	-7.548	166

## COc1ccc(COC(=N)C[C@H]2CO2)cc1

31
positions, forces
C 107.8 -423.1 -195.8 0.048 0.060 0.002
O 103.1 -378.3 -61.7 0.004 0.022 0.027
C 117.5 -244.8 -40.8 0.019 0.039 -0.171
C 136.0 -150.9 -141.8 0.022 0.001 -0.060
C 149.0 -16.1 -108.6 -0.009 -0.171 0.045
C 144.6 26.2 23.4 -0.004 0.343 0.644
C 154.6 171.3 59.6 -0.035 0.048 -0.057
O 25.3 223.7 96.3 0.047 -0.022 0.003
C -55.9 259.6 -4.7 -0.027 0.024 -0.007
N -15.7 263.9 -125.1 0.030 -0.015 -0.019
C -194.6 285.8 47.2 0.033 -0.001 0.060
C -265.4 155.1 71.7 -0.007 -0.004 -0.090
C -255.0 87.3 200.2 0.030 -0.094 0.043
O -373.8 158.8 164.0 -0.053 0.024 0.014
C 126.5 -69.7 123.6 -0.186 1.841 6.101
C 113.0 -203.6 92.5 -0.079 0.018 0.699
H 204.1 -399.7 -241.8 -0.034 -0.010 0.017
H 27.7 -378.6 -255.1 -0.002 -0.007 0.004
H 94.8 -530.6 -192.0 -0.008 -0.021 0.011
H 140.1 -180.5 -245.5 -0.008 0.001 0.017
H 161.0 57.3 -187.0 -0.011 0.032 0.016
H 195.4 230.0 -22.3 -0.012 0.004 -0.007
H 214.8 185.3 149.0 0.001 -0.037 0.006
H -91.3 294.2 -185.4 -0.015 0.002 -0.001
H -189.0 340.4 141.4 0.004 -0.007 -0.021
H -250.2 345.6 -24.7 -0.018 0.017 -0.030
H -284.5 94.8 -16.6 0.016 0.022 0.041
H -266.2 -20.3 205.2 0.011 0.046 -0.003
H -196.0 133.2 278.4 -0.002 -0.003 -0.003
H 122.1 -29.0 258.3 0.234 -2.153 -7.231
H 99.1 -278.3 169.4 0.013 0.000 -0.049